**Enthalpies of isomers (calculated, isolated molecules, 298.15 K)**

C13H11N9O2 (±0.3 kcal/mol)

isomer,ΔH relative to the lowest isomer listed (kcal/mol)
CNc1ncnc2cnnc(/N=C\c3ncnc(C(=O)OC)n3)c12,4.2
CNc1ncnc2cnnc(/N=C/c3ncnc(C(=O)OC)n3)c12,0.0

C15H16O2 (±0.7 kcal/mol)

isomer,ΔH relative to the lowest isomer listed (kcal/mol)
C=C(CO/C=C\C#CC)c1ccc(OC)cc1,80.1
COc1ccc(-c2ccc(C3CCC3)o2)cc1,36.8
OCCOc1cccc(Cc2ccccc2)c1,11.3
O[C@@H](Cc1ccccc1)[C@H](O)c1ccccc1,0.0

C9H10ClN (±0.5 kcal/mol)

isomer,ΔH relative to the lowest isomer listed (kcal/mol)
Clc1ccc([C@H]2CCN2)cc1,2.1
ClC[C@H]1C[C@@H]1c1ccncc1,0.0

C5H10S (±0.16 kcal/mol)

isomer,ΔH relative to the lowest isomer listed (kcal/mol)
CC/C=C\CS,1.5
CC/C=C/CS,0.0